Calculated geometry and vibrations of CS/N=C\C=C\OC(C)=O, C6H9NO2S (gas phase, Å, at the energy minimum):

Vibrational wavenumbers, cm⁻¹: 31, 54, 68, 77, 98, 135, 152, 157, 233, 267, 302, 399, 496, 515, 595, 616, 675, 701, 754, 850, 907, 915, 972, 982, 995, 1013, 1072, 1162, 1164, 1249, 1287, 1322, 1354, 1385, 1411, 1465, 1479, 1486, 1489, 1617, 1696, 1829, 3054, 3068, 3123, 3144, 3150, 3158, 3187, 3191, 3215
Zero-point energy: 381 kJ/mol
Entropy at 298.15 K (vibrations below 60 cm^-1 counted as 60): 463.3 J/(mol K)
Rotational constants (GHz): 4.808, 0.336, 0.315

19
C6H9NO2S
H 0.04 2.08 -0.26
H 4.05 -3.14 1.06
H -3.58 1.20 -2.51
H -4.22 1.42 -0.89
H 2.07 1.05 0.64
H 3.41 -2.88 2.71
O -1.72 3.24 -1.09
O -1.65 1.00 -0.79
S 1.75 -2.47 1.03
C -3.63 1.89 -1.68
C -2.25 2.17 -1.17
H -0.22 -0.99 0.01
C 1.62 0.06 0.60
C 0.27 -0.02 0.08
H -4.09 2.82 -1.99
N 2.36 -0.89 1.04
C -0.37 1.08 -0.30
H 2.95 -4.33 1.79
C 3.19 -3.28 1.72